Acidities (computed, isolated molecules, 298.15 K, ±2 kJ/mol)

**O=C(O)CSC(=O)Cc1ccc(F)cc1**

ion formed: atom, deprotonation enthalpy (kJ/mol)
- O=C(O)CSC(=O)[CH-]c1ccc(F)cc1: C, 1358.0
- O=C([O-])CSC(=O)Cc1ccc(F)cc1: O, 1392.2
- O=C(O)[CH-]SC(=O)Cc1ccc(F)cc1: C, 1457.0

**C#Cc1cccc(S(=O)(=O)NCOC(C)=O)c1**

- C#Cc1cccc(S(=O)(=O)[N-]COC(C)=O)c1: N, 1404.0
- C#Cc1cccc(S(=O)(=O)NCOC([CH2-])=O)c1: C, 1480.3
- [C-]#Cc1cccc(S(=O)(=O)NCOC(C)=O)c1: C, 1499.4

**CCOC(=O)C(N)Cc1ccccc1**

- CCOC(=O)[C-](N)Cc1ccccc1: C, 1537.3
- CCOC(=O)C([NH-])Cc1ccccc1: N, 1602.0

**CS(=O)(=O)C=COCS(C)(=O)=O**

- CS(=O)(=O)C=CO[CH-]S(C)(=O)=O: C, 1460.0
- [CH2-]S(=O)(=O)COC=CS(C)(=O)=O: C, 1461.9
- [CH2-]S(=O)(=O)C=COCS(C)(=O)=O: C, 1504.9

**CC(=O)NC1CC(S(C)(=O)=O)CO1**

- CC(=O)[N-]C1CC(S(C)(=O)=O)CO1: N, 1445.0
- [CH2-]S(=O)(=O)C1COC(NC(C)=O)C1: C, 1473.1
- CC(=O)NC1C[C-](S(C)(=O)=O)CO1: C, 1491.8
- [CH2-]C(=O)NC1CC(S(C)(=O)=O)CO1: C, 1522.1